Computed conformers (gas phase, atoms numbered as in the SMILES, hydrogens last, ±0.4 kJ/mol)

CC[C@@H]1CN[C@H]2CO[C@@H]2[C@H]1/C=C/c1cc(/C=N/O)nn1C(=O)O

| conformer | shape | relative energy (kJ/mol) |
| --- | --- | --- |
| 1 | C1-C2-C3-C4 -79°; C9-C10-C11-C12 102°; C11-C12-C13-C14 19°; C14-C15-C16-N17 -1°; C16-N17-O18-H42 180°; C2 on C3 equatorial; C7 on C6 equatorial; O8 on C9 equatorial; C11 on C10 equatorial; hydrogen bond O23-H···N19 1.91 Å | 0.00 |
| 2 | C1-C2-C3-C4 -144°; C9-C10-C11-C12 -122°; C11-C12-C13-C14 -15°; C14-C15-C16-N17 1°; C16-N17-O18-H42 180°; C2 on C3 equatorial; C7 on C6 equatorial; O8 on C9 equatorial; C11 on C10 equatorial; hydrogen bond O23-H···N19 1.91 Å | 2.17 |
| 3 | C1-C2-C3-C4 -78°; C9-C10-C11-C12 103°; C11-C12-C13-C14 3°; C14-C15-C16-N17 -1°; C16-N17-O18-H42 180°; C2 on C3 equatorial; C7 on C6 equatorial; O8 on C9 equatorial; C11 on C10 equatorial; hydrogen bond O23-H···N19 1.90 Å | 2.20 |
| 4 | C1-C2-C3-C4 -167°; C9-C10-C11-C12 -9°; C11-C12-C13-C14 23°; C14-C15-C16-N17 -2°; C16-N17-O18-H42 180°; hydrogen bond O23-H···N19 1.92 Å | 13.68 |
| 5 | C1-C2-C3-C4 -62°; C9-C10-C11-C12 -123°; C11-C12-C13-C14 7°; C14-C15-C16-N17 0°; C16-N17-O18-H42 180°; C2 on C3 equatorial; C7 on C6 equatorial; O8 on C9 equatorial; C11 on C10 equatorial | 16.13 |

CC[C@@H]1CNC[C@@H](C#Cc2cccc3cc4nn[nH]c4cc23)C1

| conformer | shape | relative energy (kJ/mol) |
| --- | --- | --- |
| 1 | C1-C2-C3-C4 -173°; C2 on C3 equatorial; C8 on C7 axial | 0.00 |
| 2 | C1-C2-C3-C4 -65°; C2 on C3 equatorial; C8 on C7 axial | 0.27 |
| 3 | C1-C2-C3-C4 65°; C2 on C3 equatorial; C8 on C7 axial | 4.47 |
| 4 | C1-C2-C3-C4 -60° | 24.41 |
| 5 | C1-C2-C3-C4 -167° | 24.52 |

CC[C@@H]1CNC[C@H](CC)[C@@H]2[C@H]3NCS[C@@]23C1

| conformer | shape | relative energy (kJ/mol) |
| --- | --- | --- |
| 1 | C1-C2-C3-C4 -165°; C6-C7-C8-C9 57° | 0.00 |
| 2 | C1-C2-C3-C4 -57°; C6-C7-C8-C9 158° | 3.36 |
| 3 | C1-C2-C3-C4 -162°; C6-C7-C8-C9 172° | 4.39 |
| 4 | C1-C2-C3-C4 65°; C6-C7-C8-C9 158° | 5.98 |
| 5 | C1-C2-C3-C4 -58°; C6-C7-C8-C9 172° | 6.19 |

CC[C@@H]1CNC[C@@H](CO)C1

| conformer | shape | relative energy (kJ/mol) |
| --- | --- | --- |
| 1 | C1-C2-C3-C4 54°; C6-C7-C8-O9 -63°; C7-C8-O9-H25 178°; C2 on C3 axial; C8 on C7 equatorial | 0.00 |
| 2 | C1-C2-C3-C4 54°; C6-C7-C8-O9 -61°; C7-C8-O9-H25 -66°; C2 on C3 axial; C8 on C7 equatorial | 1.13 |
| 3 | C1-C2-C3-C4 -177°; C6-C7-C8-O9 -66°; C7-C8-O9-H25 179° | 4.58 |
| 4 | C1-C2-C3-C4 -177°; C6-C7-C8-O9 -64°; C7-C8-O9-H25 -66° | 5.51 |
| 5 | C1-C2-C3-C4 -178°; C6-C7-C8-O9 59°; C7-C8-O9-H25 177° | 6.84 |

CC[C@@H]1CNC[C@H](CO)C1

| conformer | shape | relative energy (kJ/mol) |
| --- | --- | --- |
| 1 | C1-C2-C3-C4 -64°; C6-C7-C8-O9 60°; C7-C8-O9-H25 62°; C2 on C3 equatorial; C8 on C7 equatorial | 0.00 |
| 2 | C1-C2-C3-C4 -63°; C6-C7-C8-O9 61°; C7-C8-O9-H25 179°; C2 on C3 equatorial; C8 on C7 equatorial | 0.56 |
| 3 | C1-C2-C3-C4 -64°; C6-C7-C8-O9 177°; C7-C8-O9-H25 -63°; C2 on C3 equatorial; C8 on C7 equatorial | 2.11 |
| 4 | C1-C2-C3-C4 -175°; C6-C7-C8-O9 177°; C7-C8-O9-H25 -179°; C2 on C3 equatorial; C8 on C7 equatorial | 2.33 |
| 5 | C1-C2-C3-C4 -175°; C6-C7-C8-O9 174°; C7-C8-O9-H25 66°; C2 on C3 equatorial; C8 on C7 equatorial | 2.64 |

CC[C@@H]1CNC[C@@H](N)CSC1

| conformer | shape | relative energy (kJ/mol) |
| --- | --- | --- |
| 1 | C1-C2-C3-C4 -168°; C6-C7-N8-H24 69° | 0.00 |
| 2 | C1-C2-C3-C4 -168°; C6-C7-N8-H24 -61° | 3.89 |
| 3 | C1-C2-C3-C4 -62°; C6-C7-N8-H24 -58° | 5.42 |
| 4 | C1-C2-C3-C4 -163°; C6-C7-N8-H24 -55° | 7.47 |
| 5 | C1-C2-C3-C4 -59°; C6-C7-N8-H24 70° | 8.88 |